## Geometry (computed, gas phase, Å, at the energy minimum)

### CC(=O)OC1(C)OCCO1, C6H10O4

Rotational constants (GHz): 2.129, 1.241, 0.975

20
C6H10O4
O 0.180 0.738 -1.324
O 0.785 -1.231 -0.425
C 1.595 0.837 -1.162
H 2.469 -0.388 0.413
C -0.289 -0.415 -0.724
H -0.994 1.285 3.416
C 2.008 -0.507 -0.563
C -0.475 0.534 1.500
H 2.028 1.011 -2.145
O 0.674 0.894 1.528
O -1.055 -0.106 0.469
H 2.658 -1.080 -1.221
C -1.463 0.732 2.611
H -2.332 1.268 2.237
H -0.782 -1.388 -2.540
H -2.118 -0.464 -1.818
C -1.279 -1.123 -1.611
H -1.635 -2.021 -1.115
H 1.826 1.661 -0.495
H -1.802 -0.238 2.970

### CC(C)(C)C1(C)OCCO1, C8H16O2

Rotational constants (GHz): 2.047, 1.144, 1.098

26
C8H16O2
H 1.701 -2.820 -0.592
C 1.150 1.771 0.548
H 0.603 -3.015 0.798
C -0.570 -0.445 1.875
C -0.119 -0.400 0.426
H -0.528 -1.477 2.221
C 0.367 0.913 -1.651
C 0.028 1.016 -0.165
H 1.289 2.743 0.074
H 0.076 0.160 2.506
C -0.383 -2.232 -0.963
O -1.067 -1.159 -0.334
H -0.095 -1.961 -1.982
H 1.300 0.373 -1.805
H 0.918 1.947 1.598
H 2.087 1.221 0.487
O 1.127 -1.071 0.285
C 0.834 -2.408 -0.081
C -1.288 1.778 -0.013
H -1.209 2.742 -0.518
H -2.111 1.224 -0.462
H 0.481 1.915 -2.066
H -1.042 -3.097 -0.984
H -1.596 -0.098 1.965
H -1.526 1.972 1.032
H -0.429 0.410 -2.199

### CC1(C#N)OCCO1, C5H7NO2

Rotational constants (GHz): 2.876, 2.162, 1.763

15
C5H7NO2
H -0.800 1.594 1.488
N 1.246 2.190 -1.207
C -1.661 0.247 -0.010
O -0.727 -0.512 -0.779
H -2.553 -0.358 0.114
O 0.362 -0.084 1.123
H -1.378 0.056 2.174
H -1.910 1.172 -0.531
C 1.537 -1.255 -0.597
C -0.916 0.525 1.311
C 0.949 1.148 -0.802
C 0.531 -0.190 -0.262
H 1.186 -2.194 -0.177
H 2.501 -0.996 -0.169
H 1.632 -1.344 -1.675

### CC1(C(F)(F)F)OCCO1, C5H7F3O2

Rotational constants (GHz): 2.131, 1.209, 1.129

17
C5H7F3O2
H 0.519 0.573 2.618
F 0.743 -2.181 0.214
O -1.173 -0.213 -0.014
C -0.018 0.768 1.694
O 0.877 0.553 0.605
H -0.299 1.890 -1.343
H 1.121 1.085 -2.039
H -0.904 -1.210 1.789
H -0.378 1.798 1.681
C 0.113 0.936 -1.661
F 0.161 -1.914 -1.842
C -1.134 -0.215 1.412
H -0.512 0.516 -2.445
F 2.067 -1.175 -1.158
C 0.788 -1.334 -0.816
C 0.135 0.015 -0.466
H -2.107 0.108 1.770